Bond lengths and angles (computed, isolated molecules, atoms numbered as in the SMILES, hydrogens last):

CC(C)(C)[C@@H](N)C(=O)OCC(N)=O:

| bond | length (Å) |
| --- | --- |
| C1-C2 | 1.528 |
| C2-C3 | 1.527 |
| C2-C4 | 1.528 |
| C2-C5 | 1.551 |
| C5-N6 | 1.464 |
| C5-C7 | 1.517 |
| C7=O8 | 1.200 |
| C7-O9 | 1.353 |
| O9-C10 | 1.428 |
| C10-C11 | 1.520 |
| C11-N12 | 1.350 |
| C11=O13 | 1.216 |

| angle | value (degrees) |
| --- | --- |
| C1-C2-C3 | 109.5 |
| C1-C2-C4 | 108.9 |
| C1-C2-C5 | 108.9 |
| C3-C2-C4 | 109.3 |
| C3-C2-C5 | 112.1 |
| C4-C2-C5 | 108.1 |
| C2-C5-N6 | 117.0 |
| C2-C5-C7 | 112.9 |
| N6-C5-C7 | 107.2 |
| C5-C7-O8 | 125.1 |
| C5-C7-O9 | 110.8 |
| O8-C7-O9 | 124.0 |
| C7-O9-C10 | 115.8 |
| O9-C10-C11 | 111.9 |

O=C(NCF)c1cccc([N+](=O)[O-])c1:

| bond | length (Å) |
| --- | --- |
| O1=C2 | 1.214 |
| C2-N3 | 1.371 |
| N3-C4 | 1.417 |
| C4-F5 | 1.386 |
| C2-C6 | 1.498 |
| C6:C7 | 1.395 |
| C7:C8 | 1.388 |
| C8:C9 | 1.390 |
| C9:C10 | 1.385 |
| C10-N11 | 1.470 |
| N11=O12 | 1.222 |
| N11-O13 | 1.221 |
| C10:C14 | 1.386 |
| C14:C6 | 1.391 |

| angle | value (degrees) |
| --- | --- |
| O1-C2-N3 | 122.6 |
| O1-C2-C6 | 121.4 |
| N3-C2-C6 | 116.0 |
| C2-N3-C4 | 121.4 |
| N3-C4-F5 | 110.8 |
| C2-C6-C7 | 117.3 |
| C2-C6-C14 | 122.9 |
| C7-C6-C14 | 119.7 |
| C6-C7-C8 | 120.5 |
| C7-C8-C9 | 120.3 |
| C8-C9-C10 | 118.2 |
| C9-C10-N11 | 118.9 |
| C9-C10-C14 | 122.7 |
| N11-C10-C14 | 118.4 |

N#C[C@@H](OC(=O)c1nnon1)S(N)(=O)=O:

| bond | length (Å) |
| --- | --- |
| N1#C2 | 1.156 |
| C2-C3 | 1.461 |
| C3-O4 | 1.417 |
| O4-C5 | 1.341 |
| C5=O6 | 1.197 |
| C5-C7 | 1.479 |
| C7:N8 | 1.378 |
| N8:N9 | 1.248 |
| N9:O10 | 1.415 |
| O10:N11 | 1.338 |
| C3-S12 | 1.851 |
| S12-N13 | 1.608 |
| S12=O14 | 1.419 |
| S12=O15 | 1.422 |
| N11:C7 | 1.301 |

| angle | value (degrees) |
| --- | --- |
| N1-C2-C3 | 177.5 |
| C2-C3-O4 | 113.1 |
| C2-C3-S12 | 110.7 |
| O4-C3-S12 | 114.2 |
| C3-O4-C5 | 116.7 |
| O4-C5-O6 | 125.6 |
| O4-C5-C7 | 110.8 |
| O6-C5-C7 | 123.7 |
| C5-C7-N8 | 122.4 |
| C5-C7-N11 | 125.6 |
| N8-C7-N11 | 112.0 |
| C7-N8-N9 | 107.3 |
| N8-N9-O10 | 107.6 |
| N9-O10-N11 | 108.6 |

N#Cc1ccc([P@@H]CBr)cc1:

| bond | length (Å) |
| --- | --- |
| N1#C2 | 1.158 |
| C2-C3 | 1.435 |
| C3:C4 | 1.396 |
| C4:C5 | 1.387 |
| C5:C6 | 1.398 |
| C6-P7 | 1.820 |
| P7-C8 | 1.840 |
| C8-Br9 | 1.946 |
| C6:C10 | 1.397 |
| C10:C11 | 1.387 |
| C11:C3 | 1.396 |

| angle | value (degrees) |
| --- | --- |
| N1-C2-C3 | 179.8 |
| C2-C3-C4 | 119.8 |
| C2-C3-C11 | 119.9 |
| C4-C3-C11 | 120.3 |
| C3-C4-C5 | 119.5 |
| C4-C5-C6 | 120.8 |
| C5-C6-P7 | 118.2 |
| C5-C6-C10 | 119.1 |
| P7-C6-C10 | 122.7 |
| C6-P7-C8 | 100.9 |
| P7-C8-Br9 | 116.5 |
| C6-C10-C11 | 120.6 |
| C10-C11-C3 | 119.7 |

N[C@@H](C(=O)OCCO)[N+](=O)[O-]:

| bond | length (Å) |
| --- | --- |
| N1-C2 | 1.399 |
| C2-C3 | 1.522 |
| C3=O4 | 1.200 |
| C3-O5 | 1.328 |
| O5-C6 | 1.446 |
| C6-C7 | 1.510 |
| C7-O8 | 1.408 |
| C2-N9 | 1.564 |
| N9=O10 | 1.212 |
| N9-O11 | 1.223 |

| angle | value (degrees) |
| --- | --- |
| N1-C2-C3 | 110.3 |
| N1-C2-N9 | 113.9 |
| C3-C2-N9 | 105.0 |
| C2-C3-O4 | 121.7 |
| C2-C3-O5 | 110.9 |
| O4-C3-O5 | 127.4 |
| C3-O5-C6 | 117.3 |
| O5-C6-C7 | 107.2 |
| C6-C7-O8 | 111.9 |
| C2-N9-O10 | 117.3 |
| C2-N9-O11 | 116.9 |
| O10-N9-O11 | 125.7 |